Bonds broken and formed (calculated, isolated molecules, 298.15 K, bond dissociation enthalpies in kJ/mol, ±2 kJ/mol)

COC(=O)CCC#N + OO (hydrogen peroxide) -> CO (methanol) + N#CCCC(=O)OO: ΔH 6.7 kJ/mol
  broken: C-O in COC(=O)CCC#N 375.9, O-O in OO (hydrogen peroxide) 209.5
  formed: C-O in CO (methanol) 384.1, O-O in N#CCCC(=O)OO 194.6

ClC1CNCCO1 + ClCl (chlorine) -> ClC1CN(Cl)CCO1 + Cl (hydrogen chloride): ΔH -26.1 kJ/mol
  broken: N-H in ClC1CNCCO1 405.7, Cl-Cl in ClCl (chlorine) 242.0
  formed: N-Cl in ClC1CN(Cl)CCO1 242.7, H-Cl in Cl (hydrogen chloride) 431.1

O=[N+]([O-])C1CCCN1 + Cl (hydrogen chloride) -> O=[N+]([O-])C1NCCC1Cl + [H][H] (hydrogen): ΔH 71.1 kJ/mol
  broken: C-H in O=[N+]([O-])C1CCCN1 409.0, Cl-H in Cl (hydrogen chloride) 431.1
  formed: C-Cl in O=[N+]([O-])C1NCCC1Cl 333.6, H-H in [H][H] (hydrogen) 435.4

CSCCC(C)CO + O (water) -> CC(O)CO + CCSC: ΔH 38.0 kJ/mol
  broken: C-C in CSCCC(C)CO 369.3, O-H in O (water) 496.4
  formed: C-O in CC(O)CO 407.5, C-H in CCSC 420.2

O=C(Cl)c1nnns1 + O (water) -> Oc1nnns1 + O=CCl: ΔH 27.9 kJ/mol
  broken: C-C in O=C(Cl)c1nnns1 397.2, O-H in O (water) 496.4
  formed: C-O in Oc1nnns1 484.2, C-H in O=CCl 381.5